## Geometry and vibrations, calculated (isolated molecules, Å, at the energy minimum)

### C#CCO/C=C/CC, C7H10O

18
C#CCO/C=C/CC C7H10O
H -1.7669 0.9336 1.8533
H 0.3955 -2.5073 0.3140
H -2.0855 2.9578 0.4610
C -1.5170 2.1125 0.0753
C 1.1012 -0.0997 0.9422
C -0.1981 0.0714 0.6982
O 1.9076 -1.1223 0.5401
C -0.9484 1.2636 1.2092
H -0.2868 1.8689 1.8314
C 0.9472 -1.7534 -1.5734
H -0.7153 2.4957 -0.5545
H 0.4413 -1.1639 -3.7019
H 2.0142 -2.9623 -0.2360
H 1.6701 0.6090 1.5283
C 0.6779 -1.4436 -2.7057
C 1.2894 -2.1528 -0.2052
H -0.7463 -0.6271 0.0788
H -2.1800 1.5199 -0.5552

Frequencies (harmonic, cm-1): 60, 67, 136, 176, 190, 253, 295, 328, 367, 437, 531, 641, 647, 679, 783, 820, 924, 930, 960, 985, 1043, 1052, 1097, 1160, 1214, 1289, 1303, 1322, 1358, 1382, 1403, 1414, 1492, 1496, 1505, 1513, 1713, 2177, 3029, 3037, 3037, 3071, 3113, 3119, 3120, 3177, 3196, 3464
Zero-point energy: 398 kJ/mol
Entropy at 298.15 K (vibrations below 60 cm^-1 counted as 60): 395.4 J/(mol K)
Rotational constants (GHz): 3.052, 1.200, 0.922

### C#CCO/C=C\CC, C7H10O

18
C#CCO/C=C\CC C7H10O
H -1.6637 0.9952 2.7683
C 2.4026 -0.4583 -1.3203
C -0.2752 0.6689 -0.9426
C -1.3667 0.0114 2.4044
H -0.2915 -0.0863 2.5478
C -1.0934 0.8978 0.0815
H -2.8149 -0.1054 0.8204
O 0.0102 -0.5984 -1.3757
C -1.7290 -0.1565 0.9309
H -1.8636 -0.7384 3.0187
C 3.3760 -0.2604 -0.6390
H 0.1849 1.4692 -1.5113
H -1.2942 1.9356 0.3155
H 4.2327 -0.0893 -0.0359
H 1.1804 0.0291 -2.9589
H -1.4202 -1.1387 0.5772
C 1.2042 -0.6859 -2.1318
H 1.2213 -1.6894 -2.5491

Frequencies (harmonic, cm-1): 17, 42, 82, 167, 204, 256, 279, 308, 351, 511, 559, 645, 679, 689, 754, 805, 879, 932, 935, 978, 1044, 1054, 1098, 1138, 1176, 1262, 1304, 1317, 1348, 1394, 1413, 1442, 1494, 1498, 1506, 1514, 1728, 2177, 3028, 3033, 3036, 3095, 3116, 3120, 3122, 3153, 3181, 3463
Zero-point energy: 397 kJ/mol
Entropy at 298.15 K (vibrations below 60 cm^-1 counted as 60): 400.7 J/(mol K)
Rotational constants (GHz): 3.552, 1.028, 0.892

### C=CCNC(=O)[C@@H](O)C[N+](=O)[O-], C6H10N2O4

22
C=CCNC(=O)[C@@H](O)C[N+](=O)[O-] C6H10N2O4
C -0.8431 -0.4131 -0.4100
C 2.0959 -0.9155 1.5217
O -1.3165 1.8457 0.4672
C -0.8552 1.5679 -1.9236
H -2.4906 0.8478 -0.8208
H -0.2726 -2.7038 0.4527
O 1.1614 1.7489 -0.7498
H -0.8870 -0.0322 1.5630
H 1.6776 -2.8670 2.1512
H -1.0404 0.9199 -2.7723
C -0.1532 -2.0208 1.2941
H -0.3832 2.0833 0.5285
N 0.6321 1.7340 -1.8606
O 1.2201 1.8771 -2.9102
C 1.2926 -1.9608 1.6979
H 3.1309 -0.9562 1.8265
H -0.7503 -2.4114 2.1192
O -0.5947 -1.1405 -1.3578
C -1.4221 0.9865 -0.6448
H -1.2491 2.5645 -2.1087
N -0.7023 -0.7500 0.8833
H 1.7499 -0.0044 1.0533

Frequencies (harmonic, cm-1): 33, 40, 62, 76, 99, 126, 206, 232, 300, 325, 332, 370, 457, 519, 550, 559, 572, 604, 665, 668, 707, 829, 864, 900, 918, 949, 953, 1008, 1018, 1062, 1077, 1140, 1153, 1248, 1259, 1298, 1304, 1320, 1350, 1373, 1404, 1412, 1436, 1453, 1456, 1479, 1578, 1617, 1698, 1750, 3051, 3070, 3099, 3107, 3154, 3165, 3188, 3249, 3631, 3756
Zero-point energy: 456 kJ/mol
Entropy at 298.15 K (vibrations below 60 cm^-1 counted as 60): 464.0 J/(mol K)
Rotational constants (GHz): 1.409, 0.647, 0.574

### CSCOC(=O)/C=C/c1ccco1, C9H10O3S

23
CSCOC(=O)/C=C/c1ccco1 C9H10O3S
C 0.1623 0.4509 -1.6156
H 0.4503 0.7711 0.4654
C 0.1040 1.8132 -2.0626
H -1.6927 -2.9043 3.5956
H -0.8896 -2.3533 5.0760
C -0.0665 2.3511 -3.3058
H -0.4402 -3.3845 1.4072
H 0.1981 4.8733 -1.2150
O 0.2226 2.8100 -1.1389
C 0.1247 3.9835 -1.8120
H -0.1601 4.5208 -3.8991
H 1.3229 -3.4688 1.2509
O 0.5141 -1.5566 1.3087
S 0.7105 -3.0328 3.4813
H -0.1878 1.7949 -4.2185
C 0.3334 0.0649 -0.3428
C -0.0527 3.7675 -3.1398
H -0.9392 -1.2883 3.6605
O 0.2424 -2.2784 -0.8072
C 0.4999 -2.9328 1.7182
H 0.0526 -0.3101 -2.3780
C -0.8635 -2.3206 3.9899
C 0.3544 -1.3707 -0.0185

Frequencies (harmonic, cm-1): 25, 41, 54, 67, 97, 130, 147, 175, 205, 235, 275, 309, 341, 388, 520, 604, 655, 676, 732, 745, 759, 782, 828, 845, 881, 889, 899, 901, 949, 973, 981, 1004, 1022, 1032, 1035, 1106, 1184, 1190, 1234, 1258, 1298, 1314, 1318, 1353, 1371, 1429, 1474, 1484, 1494, 1525, 1605, 1695, 1770, 3050, 3070, 3134, 3142, 3154, 3187, 3218, 3260, 3271, 3292
Zero-point energy: 461 kJ/mol
Entropy at 298.15 K (vibrations below 60 cm^-1 counted as 60): 490.6 J/(mol K)
Rotational constants (GHz): 2.108, 0.225, 0.209

### C[C@@H]1CNCC[C@@H]2SCS[C@@H](/C=N/c3nnn[nH]3)[C@H]12, C11H18N6S2

37
C[C@@H]1CNCC[C@@H]2SCS[C@@H](/C=N/c3nnn[nH]3)[C@H]12 C11H18N6S2
C -1.6613 0.2785 -0.3947
S 1.6907 3.3194 0.3937
N -5.2825 -1.9112 -1.6651
N -4.6215 -1.4322 -2.6646
C 1.1027 -1.7428 0.4247
H 1.1144 -2.1485 -2.2250
C 2.2112 1.0370 1.8767
H 2.8213 1.3509 -0.1433
S -1.0523 2.3357 1.1637
H 0.8999 -0.4908 -2.7810
C -0.0880 3.4388 0.1237
H -0.3424 3.2925 -0.9238
H 1.3606 1.2629 2.5207
H 2.3655 -0.5696 -0.8293
H 1.3687 -2.0709 2.4064
N -3.4513 -0.8722 -2.2590
C 2.5366 -0.4507 1.9937
C 1.2917 -0.6743 -0.6541
C -0.5395 0.7160 0.4784
H -1.8148 0.8183 -1.3321
H 0.6405 1.2726 -1.2250
N -4.5326 -1.6702 -0.5771
H 2.8922 -0.6348 3.0073
H -4.8290 -1.9501 0.3409
C 0.7989 0.7461 -0.2774
N -2.4331 -0.6794 -0.0424
C 0.6887 -1.1794 -1.9634
H -0.3738 4.4505 0.4048
H 0.0717 -2.1053 0.3882
H 3.0581 1.6185 2.2475
H 1.7495 -2.5860 0.1462
H 3.3618 -0.7163 1.3179
H -0.3915 -1.3063 -1.9003
H -0.4623 0.0511 1.3362
N 1.3519 -1.2766 1.7851
C 1.9191 1.5026 0.4533
C -3.4200 -1.0235 -0.9514

Frequencies (harmonic, cm-1): 27, 34, 43, 91, 107, 120, 137, 174, 181, 197, 216, 226, 238, 293, 302, 316, 327, 342, 356, 398, 403, 427, 465, 498, 520, 560, 591, 620, 690, 723, 731, 738, 764, 773, 787, 811, 826, 841, 891, 911, 955, 968, 986, 1002, 1006, 1030, 1042, 1069, 1069, 1083, 1099, 1111, 1128, 1132, 1153, 1186, 1190, 1197, 1206, 1224, 1246, 1259, 1269, 1288, 1295, 1309, 1325, 1344, 1346, 1355, 1365, 1382, 1394, 1396, 1417, 1422, 1428, 1452, 1462, 1484, 1491, 1502, 1508, 1512, 1523, 1576, 1684, 2962, 2964, 3014, 3024, 3039, 3040, 3042, 3048, 3066, 3071, 3082, 3098, 3109, 3111, 3124, 3130, 3565, 3669
Zero-point energy: 800 kJ/mol
Entropy at 298.15 K (vibrations below 60 cm^-1 counted as 60): 563.2 J/(mol K)
Rotational constants (GHz): 0.540, 0.195, 0.168

### C[C@@H]1CNCC[C@@H]2SCS[C@H](/C=N\c3nnn[nH]3)[C@@H]12, C11H18N6S2

37
C[C@@H]1CNCC[C@@H]2SCS[C@H](/C=N\c3nnn[nH]3)[C@@H]12 C11H18N6S2
H -2.6979 -0.9506 -1.8505
C 1.2777 -0.0973 -3.0803
H 0.4339 0.7272 1.4477
H 1.8969 0.7898 -2.8711
N -1.8538 3.7015 3.2210
N -1.9431 0.2568 2.6418
C -1.8472 -1.3883 -1.3277
H -1.3049 -2.0015 -2.0440
C 0.2121 -0.3382 1.4853
N -1.1766 2.3651 1.6276
H -2.5925 2.2029 4.4181
S 1.3280 -1.1393 2.6862
H -0.3561 0.8442 -3.8073
H 1.5308 -0.4428 -4.0830
C 2.8820 -0.8831 1.8198
H -1.4251 -1.6220 2.1814
C 1.6050 -0.7213 -0.6164
H 2.6766 -1.4883 -2.3082
H 1.8849 0.3355 -0.5662
H 3.0899 0.1841 1.7428
N -2.1313 2.4326 3.5556
C -0.9564 -0.2970 -0.7436
H -1.5356 1.2987 -2.0090
C 0.2372 -0.9174 0.0522
C -1.1275 -0.5764 2.1183
H -1.5608 0.2593 -0.0245
S 2.9398 -1.6468 0.2016
N -0.1407 0.2026 -3.0581
C 1.6538 -1.1794 -2.0810
H -2.2289 -2.0344 -0.5361
H 3.6549 -1.3484 2.4280
C -1.7007 1.6176 2.5804
H 0.0866 1.4970 -1.3740
H 1.0171 -2.0548 -2.2194
H 0.0744 -1.9973 0.1286
N -1.2915 3.6489 2.0617
C -0.6110 0.7608 -1.7980

Frequencies (harmonic, cm-1): 17, 27, 39, 51, 94, 110, 138, 172, 213, 218, 232, 244, 248, 269, 295, 313, 334, 343, 372, 390, 425, 458, 479, 505, 546, 584, 608, 639, 688, 704, 731, 763, 771, 782, 789, 809, 824, 857, 887, 901, 938, 976, 980, 987, 1006, 1028, 1042, 1065, 1070, 1086, 1092, 1115, 1121, 1132, 1141, 1156, 1170, 1199, 1204, 1221, 1231, 1239, 1262, 1273, 1290, 1300, 1321, 1340, 1344, 1361, 1376, 1381, 1387, 1412, 1418, 1424, 1435, 1440, 1446, 1481, 1488, 1496, 1504, 1508, 1510, 1564, 1705, 2931, 2964, 3018, 3030, 3034, 3036, 3051, 3053, 3076, 3078, 3088, 3099, 3104, 3116, 3128, 3132, 3549, 3666
Zero-point energy: 800 kJ/mol
Entropy at 298.15 K (vibrations below 60 cm^-1 counted as 60): 563.5 J/(mol K)
Rotational constants (GHz): 0.436, 0.240, 0.187